Enthalpies of isomers, computed (isolated molecules, 298.15 K, from a machine-learned potential, ±0.3 kcal/mol)

**C9H10O2**

isomer                 ΔH relative to the lowest isomer listed (kcal/mol)
C=C/C=C(/C#CC)C(=O)CO  2.8
C=C/C=C(\C#CC)C(=O)CO  0.0

**C9H4F3N3O5S**

isomer                                 ΔH relative to the lowest isomer listed (kcal/mol)
O=C(OC(F)(F)F)c1ncoc1O/C(=N\O)c1cncs1  0.0
O=C(OC(F)(F)F)c1ncoc1O/C(=N/O)c1cncs1  0.0

**C11H15N7O3S**

isomer                                       ΔH relative to the lowest isomer listed (kcal/mol)
OCOc1nnsc1/N=N\c1nnc([C@@H](O)C2CCCC2)[nH]1  11.7
OCOc1nnsc1/N=N/c1nnc([C@@H](O)C2CCCC2)[nH]1  0.0